Conformers (calculated, gas phase, atoms numbered as in the SMILES, hydrogens last, machine-learned potential, ±0.1 kcal/mol)

**C[Si](C)(C[N+](=O)[O-])[C@@H]1CC[C@H]2CCC[C@H]2C1**

conformer  shape                                                                                                                 ΔE (kcal/mol)
1          C1-Si2-C4-N5 177°; Si2-C4-N5-O6 89°; C1-Si2-C8-C9 68°; Si2 on C8 equatorial; C12 on C11 equatorial; C14 on C15 axial  0.00
2          C1-Si2-C4-N5 69°; Si2-C4-N5-O6 92°; C1-Si2-C8-C9 179°; Si2 on C8 equatorial; C12 on C11 equatorial; C14 on C15 axial  0.02
3          C1-Si2-C4-N5 55°; Si2-C4-N5-O6 86°; C1-Si2-C8-C9 -62°; Si2 on C8 equatorial; C12 on C11 equatorial; C14 on C15 axial  0.57
4          C1-Si2-C4-N5 64°; Si2-C4-N5-O6 90°; C1-Si2-C8-C9 57°; Si2 on C8 equatorial; C12 on C11 equatorial; C14 on C15 axial   0.60
5          C1-Si2-C4-N5 50°; Si2-C4-N5-O6 84°; C1-Si2-C8-C9 174°; Si2 on C8 equatorial; C12 on C11 equatorial; C14 on C15 axial  0.61

**C[C@@H]([C@@H]1CCCC[C@@H]1NO)[C@]12C[C@H](C(=O)O)CC[C@H]1OCN2**

conformer  shape                                                                                                                                                                                                                                                           ΔE (kcal/mol)
1          C1-C2-C3-C4 -56°; C7-C8-N9-O10 78°; C8-N9-O10-H38 -128°; C1-C2-C11-C12 -73°; C12-C13-C14-O15 -23°; C2 on C3 equatorial; N9 on C8 axial; C2 on C11 equatorial; N22 on C11 axial; C14 on C13 equatorial; O20 on C19 equatorial                                    0.00
2          C1-C2-C3-C4 28°; C7-C8-N9-O10 148°; C8-N9-O10-H38 128°; C1-C2-C11-C12 -67°; C12-C13-C14-O15 115°                                                                                                                                                                2.28
3          C1-C2-C3-C4 -39°; C7-C8-N9-O10 151°; C8-N9-O10-H38 -128°; C1-C2-C11-C12 74°; C12-C13-C14-O15 -23°; C2 on C3 equatorial; N9 on C8 axial; C2 on C11 equatorial; N22 on C11 axial; C14 on C13 equatorial; O20 on C19 equatorial; hydrogen bond N22-H···O10 2.25 Å  5.01
4          C1-C2-C3-C4 26°; C7-C8-N9-O10 58°; C8-N9-O10-H38 125°; C1-C2-C11-C12 -61°; C12-C13-C14-O15 -7°                                                                                                                                                                  5.61
5          C1-C2-C3-C4 -46°; C7-C8-N9-O10 -64°; C8-N9-O10-H38 -128°; C1-C2-C11-C12 -82°; C12-C13-C14-O15 115°; C2 on C3 equatorial; N9 on C8 axial; C2 on C11 equatorial; N22 on C11 axial; C14 on C13 equatorial; O20 on C19 equatorial                                   5.63

**C[C@@H]([C@@H]1CCCC[C@H]1NO)[C@@]12C[C@@H](C(=O)O)CC[C@H]1OCN2**

conformer  shape                                                                                              ΔE (kcal/mol)
1          C1-C2-C3-C4 40°; C7-C8-N9-O10 -62°; C8-N9-O10-H38 -125°; C1-C2-C11-C12 55°; C12-C13-C14-O15 28°    0.00
2          C1-C2-C3-C4 67°; C7-C8-N9-O10 76°; C8-N9-O10-H38 -125°; C1-C2-C11-C12 -39°; C12-C13-C14-O15 30°    0.64
3          C1-C2-C3-C4 71°; C7-C8-N9-O10 -54°; C8-N9-O10-H38 -127°; C1-C2-C11-C12 -39°; C12-C13-C14-O15 25°   1.09
4          C1-C2-C3-C4 45°; C7-C8-N9-O10 -62°; C8-N9-O10-H38 -125°; C1-C2-C11-C12 67°; C12-C13-C14-O15 108°   4.69
5          C1-C2-C3-C4 30°; C7-C8-N9-O10 -61°; C8-N9-O10-H38 -125°; C1-C2-C11-C12 -177°; C12-C13-C14-O15 27°  4.93